Calculated bonds broken and formed (isolated molecules, 298.15 K, bond dissociation enthalpies in kJ/mol, from a machine-learned potential, ±2 kJ/mol)

CC(Cc1ccc(F)cc1)OC(=O)CS + N -> NF + CC(Cc1ccccc1)OC(=O)CS: ΔH 215.6 kJ/mol
  broken: F-C in CC(Cc1ccc(F)cc1)OC(=O)CS 529.7, N-H in N 448.6
  formed: F-N in NF 291.8, C-H in CC(Cc1ccccc1)OC(=O)CS 470.9

CCC(=O)OC(C)C + Cl -> CC(C)Cl + CCC(=O)O: ΔH -5.1 kJ/mol
  broken: C-O in CCC(=O)OC(C)C 379.5, Cl-H in Cl 431.1
  formed: C-Cl in CC(C)Cl 356.8, O-H in CCC(=O)O 458.9

CCC(C)OC(=O)CCl + [H][H] -> CCC(C)O + O=CCCl: ΔH 36.4 kJ/mol
  broken: O-C in CCC(C)OC(=O)CCl 418.3, H-H in [H][H] 435.4
  formed: O-H in CCC(C)O 443.9, C-H in O=CCCl 373.4